## Stick-man of single atoms of H and O, H8O10, calculated

Start (Å):
O 0.90 0.02 0.05
O 0.42 0.86 -0.07
O -1.01 0.04 -0.02
H -0.40 -0.75 -0.03
O 0.51 -0.82 0.12
H 0.01 -1.93 -0.04
O -0.04 -2.80 0.07
H -0.09 -3.72 0.03
H -2.25 -1.32 -0.02
O -1.35 -1.49 0.02
O 1.25 -1.58 0.05
O 2.19 -1.39 0.00
H -1.60 -6.30 -0.06
H -1.13 -5.52 0.01
H -0.60 -4.96 0.11
O 0.76 -4.85 0.03
H 1.14 -5.47 -0.08
O 1.65 -6.26 -0.01

Relaxed: H2O2, O3, 2 H2O (water), O2, H2 (hydrogen) and O
Energy released: 61.7 eV, ±2%